Tautomers, calculated (isolated molecules, 298.15 K, ±1.5 to 4 kJ/mol)

tautomer A: tautomer B | ΔH (A to B) (kJ/mol) | ΔG (A to B) (kJ/mol)
COCC(=O)C=CCCN: COCC(O)=CC=CCN | 24.0 | 24.7
COCC(=O)C=CCCN: COC=C(O)CC=CCN | 46.5 | 44.1
COCC(=O)C=CCCN: COCC(=O)CC=CCN | 7.5 | 5.1
COCC(=O)C=CCCN: COC=C(O)C=CCCN | 22.9 | 21.2
C=CCOC(=O)CC(=O)OC: C=CCOC(=O)C=C(O)OC | 36.3 | 40.7
C=CCOC(=O)CC(=O)OC: C=CCOC(O)=CC(=O)OC | 36.2 | 40.5
CC(=O)Oc1cccc2cc(C3CC3)[nH]c12: C=C(O)Oc1cccc2cc(C3CC3)[nH]c12 | 102.7 | 103.7
CC(=O)NC(CO)CCN: C=C(O)NC(CO)CCN | 113.3 | 115.2
CC(=O)NC(CO)CCN: CC(O)=NC(CO)CCN | 52.9 | 55.0
CN(c1ccc(NC(=O)C2CCCCC2)nn1)C(C)(C)C: CN(c1ccc(=NC(=O)C2CCCCC2)[nH]n1)C(C)(C)C | 16.6 | 18.3
CN(c1ccc(NC(=O)C2CCCCC2)nn1)C(C)(C)C: CN(c1ccc(NC(O)=C2CCCCC2)nn1)C(C)(C)C | 91.9 | 92.3
CN(c1ccc(NC(=O)C2CCCCC2)nn1)C(C)(C)C: CN(c1ccc(N=C(O)C2CCCCC2)nn1)C(C)(C)C | 21.7 | 23.8
CN(c1ccc(NC(=O)C2CCCCC2)nn1)C(C)(C)C: CN(c1ccc(=NC(O)=C2CCCCC2)[nH]n1)C(C)(C)C | 118.0 | 117.7
CC(C)c1ccc2ccc(C=O)cc2n1: CC(C)=C1C=Cc2ccc(C=O)cc2N1 | 59.5 | 55.8
CC(=O)Oc1ccc(ON=O)cc1: C=C(O)Oc1ccc(ON=O)cc1 | 102.0 | 103.9
COC(=O)C1CCCCC1(O)B(O)O: COC(O)=C1CCCCC1(O)B(O)O | 117.2 | 112.5
CN(C)c1nn[nH]n1: CN(C)c1nnn[nH]1 | 9.6 | 8.7
N#Cc1cc(-c2ccccc2)ccc1S: N#CC1C=C(c2ccccc2)C=CC1=S | 137.0 | 136.8
NC(=O)CC=NCC(F)(F)F: N=C(O)C=CNCC(F)(F)F | 39.0 | 42.3
NC(=O)CC=NCC(F)(F)F: NC(=O)C=CNCC(F)(F)F | 0.5 | -0.3
NC(=O)CC=NCC(F)(F)F: N=C(O)CC=NCC(F)(F)F | 52.5 | 54.3
NC(=O)CC=NCC(F)(F)F: NC(O)=CC=NCC(F)(F)F | 21.4 | 25.3
CCNCC(=O)OC: CCNC=C(O)OC | 96.0 | 98.1